Geometry and vibrations, calculated (isolated molecules, Å, at the energy minimum)

CC(=O)O[C@@H](O)/C=C/CF, C6H9FO3:

19
C6H9FO3
C 0.8891 0.8356 0.2549
H 3.5398 1.4354 -1.4191
H 0.4364 1.8068 0.1123
H -3.6294 0.0279 -0.8754
H 2.6158 -0.3393 0.1666
H -0.4254 -0.0207 1.7216
H 0.0221 -2.0824 1.1716
H -2.9496 -1.3287 -1.7601
C 2.1815 0.6416 0.0201
H 3.9221 1.8567 0.2569
C -2.1440 -1.0704 0.1815
H -4.0944 -1.6373 -0.4321
O -2.0916 -1.7872 1.1546
F 2.4559 2.9145 -0.6086
C 3.1085 1.7054 -0.4539
O -1.1504 -0.2413 -0.1744
O 0.6208 -1.4703 0.7300
C -3.2893 -1.0006 -0.7797
C -0.0178 -0.2455 0.7333

Harmonic vibrations (cm^-1): 53, 61, 74, 89, 124, 183, 209, 225, 272, 339, 411, 528, 555, 586, 615, 686, 726, 800, 909, 956, 968, 995, 1014, 1041, 1051, 1076, 1129, 1195, 1240, 1277, 1296, 1315, 1322, 1394, 1420, 1424, 1478, 1482, 1487, 1508, 1748, 1777, 3046, 3049, 3068, 3089, 3144, 3183, 3186, 3205, 3786
Zero-point energy: 394 kJ/mol
Entropy at 298.15 K (vibrations below 60 cm^-1 counted as 60): 438.4 J/(mol K)
Rotational constants (GHz): 3.237, 0.547, 0.489

CC(=O)O[C@@H](O)/C=C\OC(F)(F)F, C6H7F3O4:

20
C6H7F3O4
F 1.0765 0.3656 -4.2242
C -0.9614 0.2977 2.1665
C -0.0060 0.1186 -3.4866
O 0.2279 0.2877 -2.1687
H 1.2773 1.6205 2.0242
H 2.2748 -1.0943 0.0551
F -0.9603 0.9529 -3.8387
O -0.8403 1.4835 2.3675
O -0.1680 -0.3878 1.3255
F -0.3946 -1.1249 -3.7692
H 0.2350 1.2242 0.1276
C 1.2198 -0.5151 -1.6303
C 0.7986 0.4370 0.6259
H -1.5357 -1.5051 3.1448
C -1.9949 -0.5852 2.7928
O 1.7364 0.9524 1.5029
C 1.4955 -0.4583 -0.3362
H -2.7349 -0.8495 2.0393
H 1.7306 -1.1622 -2.3262
H -2.4763 -0.0579 3.6081

Harmonic vibrations (cm^-1): 13, 15, 51, 66, 78, 123, 136, 184, 196, 275, 369, 405, 434, 460, 491, 558, 569, 590, 623, 629, 634, 700, 754, 758, 900, 930, 944, 967, 1033, 1049, 1075, 1132, 1151, 1215, 1240, 1275, 1292, 1309, 1327, 1391, 1409, 1419, 1480, 1487, 1500, 1751, 1781, 3068, 3098, 3145, 3184, 3216, 3235, 3782
Zero-point energy: 364 kJ/mol
Entropy at 298.15 K (vibrations below 60 cm^-1 counted as 60): 486.3 J/(mol K)
Rotational constants (GHz): 1.486, 0.342, 0.317

CC(=O)O/C=C/[C@@H](O)F, C5H7FO3:

16
C5H7FO3
C -0.2999 0.2669 0.1520
C -2.4232 1.1902 -0.7202
C 1.6787 -0.6134 1.0294
F -2.7353 1.2465 0.6270
H -0.5936 0.3553 1.1854
H -3.2266 -0.4783 -1.1939
C -1.0470 0.6311 -0.8834
H -0.6839 0.5245 -1.8962
H -2.5071 2.2061 -1.1014
O 1.2810 -0.4898 2.1521
C 3.0071 -1.1587 0.6119
O 0.9495 -0.2620 -0.0740
O -3.3784 0.4511 -1.3890
H 2.8606 -2.0357 -0.0149
H 3.5379 -0.4151 0.0214
H 3.5801 -1.4187 1.4939

Harmonic vibrations (cm^-1): 34, 69, 88, 108, 122, 244, 255, 343, 397, 431, 505, 559, 595, 654, 698, 850, 916, 940, 984, 1013, 1072, 1104, 1132, 1175, 1253, 1291, 1307, 1323, 1391, 1411, 1458, 1480, 1487, 1733, 1829, 3068, 3103, 3143, 3186, 3199, 3248, 3811
Zero-point energy: 317 kJ/mol
Entropy at 298.15 K (vibrations below 60 cm^-1 counted as 60): 413.1 J/(mol K)
Rotational constants (GHz): 4.653, 0.658, 0.598

CC(=O)O/C=C\[C@@H](O)F, C5H7FO3:

16
C5H7FO3
H 0.5791 -0.1449 2.0805
C -2.9031 -0.1327 0.2427
O -1.6712 -0.1348 2.3125
C 1.7866 -0.0296 0.3267
H 2.7793 1.1191 -2.4501
H 0.9006 0.1928 -1.6226
H -3.7911 -0.0612 0.8592
O 2.7796 1.0231 -1.4948
F 2.3319 -1.1826 -1.6399
O -0.5603 -0.0733 0.3438
C 0.6478 -0.0859 1.0063
C 1.8718 0.0399 -1.1551
C -1.6890 -0.1119 1.1153
H -2.9180 -1.0617 -0.3243
H -2.8640 0.6887 -0.4686
H 2.7200 -0.0450 0.8686

Harmonic vibrations (cm^-1): 27, 35, 79, 108, 126, 239, 278, 349, 374, 456, 546, 570, 601, 632, 686, 785, 918, 969, 995, 1014, 1051, 1072, 1126, 1154, 1240, 1256, 1297, 1374, 1388, 1412, 1480, 1487, 1496, 1739, 1828, 3068, 3097, 3143, 3187, 3216, 3244, 3835
Zero-point energy: 317 kJ/mol
Entropy at 298.15 K (vibrations below 60 cm^-1 counted as 60): 414.4 J/(mol K)
Rotational constants (GHz): 3.776, 0.702, 0.662